Isomers (calculated, isolated molecules, 298.15 K)

C9H10N2O (±0.9 kJ/mol)

isomer	ΔH relative to the lowest isomer listed (kJ/mol)
C=C/C(Cc1ccncc1)=N\O	3
C=C/C(Cc1ccncc1)=N/O	0

C12H22O4 (±3 kJ/mol)

isomer	ΔH relative to the lowest isomer listed (kJ/mol)
CCO[C@@H]1[C@H]2CCC[C@H]2OCC1(OC)OC	111
COC(=O)[C@@H]1CO[C@@H](CCOC(C)(C)C)C1	0